Geometry (computed, gas phase, Å, at the energy minimum):

CO/C(Cc1ccco1)=N\Cc1cccs1, C12H13NO2S

29
CO/C(Cc1ccco1)=N\Cc1cccs1
C 0.965 2.774 2.447
H 1.814 2.497 -0.770
H -2.670 -1.244 -0.738
C 1.883 2.720 1.438
C -1.070 0.020 -1.216
C -1.062 2.331 -0.904
H 1.144 2.882 3.504
O 0.146 0.158 -1.805
C 0.275 -2.639 1.948
H 0.209 -1.372 -3.214
C -0.196 -1.503 1.210
O -0.865 -3.365 0.172
H 2.948 2.781 1.599
H -1.535 -1.991 -1.862
C -0.881 -2.002 0.151
C -0.159 -3.731 1.279
H -0.053 -0.460 1.435
S -0.636 2.651 1.850
C 0.781 -0.984 -2.372
H -0.059 -4.788 1.442
N -1.712 1.026 -0.787
H -1.844 3.088 -0.869
H 1.745 -0.634 -2.725
C 1.273 2.575 0.161
C -0.092 2.530 0.221
C -1.615 -1.360 -0.978
H 0.930 -1.764 -1.628
H 0.855 -2.635 2.854
H -0.518 2.441 -1.844

Rotational constants (GHz): 0.730, 0.338, 0.284

COC(=O)Oc1nnc(OC(F)(F)F)c(Br)c1C(C)=O, C9H6BrF3N2O5

26
COC(=O)Oc1nnc(OC(F)(F)F)c(Br)c1C(C)=O
O 3.138 -1.312 1.826
H -0.308 2.810 -1.766
C 0.603 -0.113 -0.422
C 3.320 -2.207 2.849
F 3.121 -3.454 2.464
O -1.650 -1.021 -0.527
C 0.350 0.819 -1.587
H 1.429 2.596 -2.015
C 1.819 -0.241 0.201
O -1.950 1.197 -0.176
N 0.930 -1.955 1.618
H 0.762 2.560 -0.369
N -0.263 -1.839 1.026
C -0.408 -0.975 0.055
O -0.046 0.340 -2.623
F 2.546 -1.944 3.886
Br 3.323 0.753 -0.302
F 4.580 -2.075 3.218
H -5.223 0.673 -1.821
C 1.920 -1.198 1.228
H -3.835 1.792 -1.920
C -4.334 1.036 -1.321
H -4.577 1.442 -0.344
O -3.488 -0.115 -1.178
C 0.579 2.294 -1.406
C -2.338 0.137 -0.590

Rotational constants (GHz): 0.452, 0.173, 0.134

C[S@@](=O)/N=C/C=C\Cl, C4H6ClNOS

14
C[S@@](=O)/N=C/C=C\Cl
N -0.325 -0.423 0.782
C -0.164 -0.545 -0.485
C -0.297 1.690 2.202
O -1.841 1.600 0.083
H -0.841 2.532 2.622
H 0.489 2.034 1.533
C 1.020 -1.741 -2.293
S -1.476 0.753 1.230
H -0.701 0.096 -1.185
H 1.708 -2.498 -2.634
H 1.257 -2.173 -0.274
H 0.102 1.054 2.987
C 0.754 -1.545 -0.997
Cl 0.315 -0.833 -3.570

Rotational constants (GHz): 3.494, 0.599, 0.541